## Calculated electron affinities of radicals (gas phase, 298.15 K, machine-learned potential, ±0.02 eV)

| radical | anion | electron affinity (eV) |
| --- | --- | --- |
| [O-][O+]=C[C]1CC1 | [O-][O+]=C[C-]1CC1 | 1.635 |
| CC(=O)[CH]C(C)(C)Cc1ccccc1 | CC(=O)[CH-]C(C)(C)Cc1ccccc1 | 2.050 |
| CC(=O)NC1=NC(N(C)C)=C[N]1 | CC(=O)Nc1nc(N(C)C)c[n-]1 | 2.069 |
| [CH2]C(=O)CC(C)(C)Cc1ccccc1 | [CH2-]C(=O)CC(C)(C)Cc1ccccc1 | 2.137 |
| [CH2]C(=O)Nc1nc(N(C)C)c[nH]1 | [CH2-]C(=O)Nc1nc(N(C)C)c[nH]1 | 2.187 |
| NC(=O)[C](O)C(=O)OCF | NC(=O)[C-](O)C(=O)OCF | 2.305 |
| CC(C)(O)[CH]S(C)(=O)=O | CC(C)(O)[CH-]S(C)(=O)=O | 2.305 |
| [CH2]S(=O)(=O)CC(C)(C)O | [CH2-]S(=O)(=O)CC(C)(C)O | 2.563 |
| COC(=O)c1nc([S])cs1 | COC(=O)c1nc([S-])cs1 | 2.651 |
| O=C[C](C=O)NC(=O)c1ccccc1 | O=C[C-](C=O)NC(=O)c1ccccc1 | 2.783 |
| CC(C)([O])CS(C)(=O)=O | CC(C)([O-])CS(C)(=O)=O | 2.853 |
| NC(=O)C([O])C(=O)OCF | NC(=O)C([O-])C(=O)OCF | 3.177 |
| O=CC(C=O)[N]C(=O)c1ccccc1 | O=CC(C=O)[N-]C(=O)c1ccccc1 | 3.702 |
| [NH]C(=O)C(O)C(=O)OCF | [NH-]C(=O)C(O)C(=O)OCF | 3.770 |